**Calculated reaction enthalpies from bond strengths (gas phase, 298.15 K, bond dissociation enthalpies in kcal/mol, machine-learned potential, ±0.5 kcal/mol)**

NC(=O)CC(O)C[N+](=O)[O-] + methane (C) → CC(O)C[N+](=O)[O-] + acetamide (CC(N)=O): ΔH 4.7 kcal/mol
  broken: C-C in NC(=O)CC(O)C[N+](=O)[O-] 85.1, C-H in methane (C) 104.7
  formed: C-C in CC(O)C[N+](=O)[O-] 86.6, C-H in acetamide (CC(N)=O) 98.5

CC(=O)C(N)(O)Cc1ccncc1 + hydrogen ([H][H]) → CC(=O)C(N)O + Cc1ccncc1: ΔH -5.6 kcal/mol
  broken: C-C in CC(=O)C(N)(O)Cc1ccncc1 56.1, H-H in hydrogen ([H][H]) 104.1
  formed: C-H in CC(=O)C(N)O 75.0, C-H in Cc1ccncc1 90.8

O=NCCCCl + hydrogen fluoride (F) → FCCCl + CN=O: ΔH 13.1 kcal/mol
  broken: C-C in O=NCCCCl 59.5, F-H in hydrogen fluoride (F) 136.3
  formed: C-F in FCCCl 111.2, C-H in CN=O 71.5